**Calculated bonds broken and formed (isolated molecules, 298.15 K, bond dissociation enthalpies in kcal/mol, machine-learned potential, ±0.4 kcal/mol)**

Cc1cnsc1 + O (water) → Oc1cnsc1 + C (methane); broken C-C in Cc1cnsc1 106.9, O-H in O (water) 118.6; formed C-O in Oc1cnsc1 110.7, C-H in C (methane) 104.7; ΔH 225.5 - 215.4 = 10.1 kcal/mol